Calculated positions (Å), a relaxed molecule. Atoms in the order of the SMILES, hydrogens last

atom x y z
C1 -0.75 5.88 -2.68
O2 -1.56 4.78 -2.32
C3 -0.81 3.79 -1.67
C4 -1.74 2.67 -1.36
N5 -1.44 1.56 -0.80
O6 -0.05 1.57 -0.50
C7 0.41 0.41 0.06
O8 1.56 0.36 0.35
C9 -0.60 -0.71 0.24
C10 0.04 -1.94 0.82
C11 0.43 -1.96 2.16
C12 1.02 -3.09 2.71
C13 1.20 -4.20 1.90
N14 1.82 -5.40 2.48
O15 2.14 -5.36 3.65
O16 1.97 -6.36 1.74
C17 0.82 -4.21 0.57
C18 0.24 -3.07 0.04
H19 0.05 5.57 -3.36
H20 -1.39 6.60 -3.18
H21 -0.30 6.35 -1.80
H22 0.01 3.42 -2.31
H23 -0.35 4.16 -0.75
H24 -2.79 2.77 -1.62
H25 -1.41 -0.34 0.87
H26 -1.06 -0.92 -0.72
H27 0.29 -1.08 2.78
H28 1.33 -3.12 3.74
H29 0.99 -5.10 -0.02
H30 -0.07 -3.06 -1.00

Bonds of each atom but hydrogen, with their lengths:
C1: O2 1.41, H19 1.09, H20 1.09, H21 1.09
O2: C1 1.41, C3 1.40
C3: O2 1.40, C4 1.49, H22 1.10, H23 1.09
C4: C3 1.49, N5 1.28, H24 1.09
N5: C4 1.28, O6 1.42
O6: N5 1.42, C7 1.37
C7: O6 1.37, O8 1.19, C9 1.52
O8: C7 1.19
C9: C7 1.52, C10 1.50, H25 1.09, H26 1.09
C10: C9 1.50, C11 1.40, C18 1.39
C11: C10 1.40, C12 1.39, H27 1.09
C12: C11 1.39, C13 1.39, H28 1.08
C13: C12 1.39, N14 1.47, C17 1.38
N14: C13 1.47, O15 1.21, O16 1.22
O15: N14 1.21
O16: N14 1.22
C17: C13 1.38, C18 1.38, H29 1.08
C18: C10 1.39, C17 1.38, H30 1.09

Double bonds: C4=N5, C7=O8, N14=O15
Aromatic bonds: C10:C11, C10:C18, C11:C12, C12:C13, C13:C17, C17:C18

SMILES: COC/C=N\OC(=O)Cc1ccc([N+](=O)[O-])cc1